Electron affinities of radicals (calculated, isolated molecules, 298.15 K, ±0.5 kcal/mol):

| radical | anion | electron affinity (kcal/mol) |
| --- | --- | --- |
| BrC1=NC(C2CC2)=C[N]1 | Brc1nc(C2CC2)c[n-]1 | 61.7 |